## Reaction enthalpies from bond strengths, computed (gas phase, 298.15 K, bond dissociation enthalpies in kJ/mol, ±2 kJ/mol)

C#CC1CC(N)OC1=O + chlorine, ClCl -> hydrogen chloride, Cl + C#CC1CC(N)(Cl)OC1=O; broken H-C in C#CC1CC(N)OC1=O 406.3, Cl-Cl in chlorine, ClCl 242.0; formed H-Cl in hydrogen chloride, Cl 431.1, C-Cl in C#CC1CC(N)(Cl)OC1=O 346.3; ΔH 648.3 - 777.4 = -129.1 kJ/mol

Nc1c[nH]c(O)n1 + chloromethane, CCl -> methane, C + Nc1nc(O)[nH]c1Cl; broken H-C in Nc1c[nH]c(O)n1 454.8, C-Cl in chloromethane, CCl 349.7; formed H-C in methane, C 438.0, C-Cl in Nc1nc(O)[nH]c1Cl 376.3; ΔH 804.5 - 814.3 = -9.8 kJ/mol

CSCN(C)C(=O)CC(=O)O + hydrogen, [H][H] -> CSCN(C)C=O + acetic acid, CC(=O)O; broken C-C in CSCN(C)C(=O)CC(=O)O 342.5, H-H in hydrogen, [H][H] 435.4; formed C-H in CSCN(C)C=O 394.8, C-H in acetic acid, CC(=O)O 412.6; ΔH 777.9 - 807.4 = -29.5 kJ/mol